## Calculated conformers of [SiH3]/C=C\C=N\[C@@H]1CO1 (isolated molecules, atoms numbered as in the SMILES, hydrogens last, machine-learned potential, ±0.4 kJ/mol)

conformer: shape, relative energy (kJ/mol)
- 1: C2-C3-C4-N5 3°; C4-N5-C6-C7 78°, 0.00
- 2: C2-C3-C4-N5 179°; C4-N5-C6-C7 77°, 1.10
- 3: C2-C3-C4-N5 -2°; C4-N5-C6-C7 -152°, 5.06
- 4: C2-C3-C4-N5 180°; C4-N5-C6-C7 -150°, 7.22